Effects of one substituent, calculated (gas phase, 298.15 K, machine-learned potential, ±0.02 eV)

Bond dissociation enthalpy:

| substituent | molecule | product | bond dissociation enthalpy (eV) |
| --- | --- | --- | --- |
| isopropyl | Cc1ccc(CC(CO)C(C)C)cc1 | Cc1ccc(CC(C[O])C(C)C)cc1 + [H] | 4.509 |
| cyclobutyl | Cc1ccc(CC(CO)C2CCC2)cc1 | Cc1ccc(CC(C[O])C2CCC2)cc1 + [H] | 4.518 |
| H | Cc1ccc(CCCO)cc1 | Cc1ccc(CCC[O])cc1 + [H] | 4.545 |
| allyl | C=CCC(CO)Cc1ccc(C)cc1 | C=CCC(C[O])Cc1ccc(C)cc1 + [H] | 4.545 |
| 2-hydroxyethyl | Cc1ccc(CC(CO)CCO)cc1 | Cc1ccc(CC(C[O])CCO)cc1 + [H] | 4.552 |
| dimethylphosphino | Cc1ccc(CC(CO)P(C)C)cc1 | Cc1ccc(CC(C[O])P(C)C)cc1 + [H] | 4.560 |
| 2-thienyl | Cc1ccc(CC(CO)c2cccs2)cc1 | Cc1ccc(CC(C[O])c2cccs2)cc1 + [H] | 4.576 |
| ethynyl | C#CC(CO)Cc1ccc(C)cc1 | C#CC(C[O])Cc1ccc(C)cc1 + [H] | 4.597 |
| aminomethyl | Cc1ccc(CC(CN)CO)cc1 | Cc1ccc(CC(CN)C[O])cc1 + [H] | 4.624 |

| substituent | molecule | product | bond dissociation enthalpy (eV) |
| --- | --- | --- | --- |
| tert-butyl | CC(C)CNCC(C)(C)C | CC(C)C[N]CC(C)(C)C + [H] | 3.999 |
| isopropyl | CC(C)CNCC(C)C | CC(C)C[N]CC(C)C + [H] | 4.026 |
| amino | CC(C)CNCN | CC(C)C[N]CN + [H] | 4.033 |
| aminomethyl | CC(C)CNCCN | CC(C)C[N]CCN + [H] | 4.042 |
| carbamoyl | CC(C)CNCC(N)=O | CC(C)C[N]CC(N)=O + [H] | 4.047 |
| methyl | CCNCC(C)C | CC[N]CC(C)C + [H] | 4.050 |
| hydroxymethyl | CC(C)CNCCO | CC(C)C[N]CCO + [H] | 4.055 |
| vinyl | C=CCNCC(C)C | C=CC[N]CC(C)C + [H] | 4.074 |
| phenyl | CC(C)CNCc1ccccc1 | CC(C)C[N]Cc1ccccc1 + [H] | 4.091 |
| acetyl | CC(=O)CNCC(C)C | CC(=O)C[N]CC(C)C + [H] | 4.097 |
| formyl | CC(C)CNCC=O | CC(C)C[N]CC=O + [H] | 4.104 |
| methylsulfonyl | CC(C)CNCS(C)(=O)=O | CC(C)C[N]CS(C)(=O)=O + [H] | 4.110 |
| mercapto | CC(C)CNCS | CC(C)C[N]CS + [H] | 4.122 |
| ethynyl | C#CCNCC(C)C | C#CC[N]CC(C)C + [H] | 4.147 |
| methoxy | COCNCC(C)C | COC[N]CC(C)C + [H] | 4.153 |
| cyano | CC(C)CNCC#N | CC(C)C[N]CC#N + [H] | 4.180 |
| chloro | CC(C)CNCCl | CC(C)C[N]CCl + [H] | 4.287 |
| acetoxy | CC(=O)OCNCC(C)C | CC(=O)OC[N]CC(C)C + [H] | 4.296 |
| bromo | CC(C)CNCBr | CC(C)C[N]CBr + [H] | 4.304 |
| nitro | CC(C)CNC[N+](=O)[O-] | CC(C)C[N]C[N+](=O)[O-] + [H] | 4.371 |

Deprotonation enthalpy:

| substituent | molecule | product | deprotonation enthalpy (eV) |
| --- | --- | --- | --- |
| methylsulfonyl | CCCC(=O)NCS(C)(=O)=O | CC[CH-]C(=O)NCS(C)(=O)=O | 15.554 |
| nitro | CCCC(=O)NC[N+](=O)[O-] | CC[CH-]C(=O)NC[N+](=O)[O-] | 15.698 |
| carbamoyl | CCCC(=O)NCC(N)=O | CC[CH-]C(=O)NCC(N)=O | 15.780 |
| cyano | CCCC(=O)NCC#N | CC[CH-]C(=O)NCC#N | 15.802 |
| chloro | CCCC(=O)NCCl | CC[CH-]C(=O)NCCl | 15.836 |
| hydroxymethyl | CCCC(=O)NCCO | CC[CH-]C(=O)NCCO | 15.858 |
| hydroxy | CCCC(=O)NCO | CC[CH-]C(=O)NCO | 15.935 |
| acetoxy | CCCC(=O)NCOC(C)=O | CC[CH-]C(=O)NCOC(C)=O | 15.988 |
| acetyl | CCCC(=O)NCC(C)=O | CC[CH-]C(=O)NCC(C)=O | 16.010 |
| methylthio | CCCC(=O)NCSC | CC[CH-]C(=O)NCSC | 16.098 |
| phenyl | CCCC(=O)NCc1ccccc1 | CC[CH-]C(=O)NCc1ccccc1 | 16.125 |
| ethynyl | C#CCNC(=O)CCC | C#CCNC(=O)[CH-]CC | 16.128 |
| aminomethyl | CCCC(=O)NCCN | CC[CH-]C(=O)NCCN | 16.169 |
| vinyl | C=CCNC(=O)CCC | C=CCNC(=O)[CH-]CC | 16.222 |
| isopropyl | CCCC(=O)NCC(C)C | CC[CH-]C(=O)NCC(C)C | 16.276 |
| tert-butyl | CCCC(=O)NCC(C)(C)C | CC[CH-]C(=O)NCC(C)(C)C | 16.278 |
| cyclopropyl | CCCC(=O)NCC1CC1 | CC[CH-]C(=O)NCC1CC1 | 16.292 |
| H | CCCC(=O)NC | CC[CH-]C(=O)NC | 16.348 |
| ethyl | CCCNC(=O)CCC | CC[CH-]C(=O)NCCC | 16.350 |
| methyl | CCCC(=O)NCC | CC[CH-]C(=O)NCC | 16.354 |